## Conformers, computed (isolated molecules, atoms numbered as in the SMILES, hydrogens last, machine-learned potential, ±0.004 eV)

### O=C(O[C@@H]1CC[C@H](B(O)O)CC1)[C@H]1CS1

conformer	shape	relative energy (eV)
1	O1-C2-O3-C4 -3°; C2-O3-C4-C5 -79°; C6-C7-B8-O9 -37°; C7-B8-O9-H22 -178°; C7-B8-O10-H23 -3°; O3 on C4 axial; B8 on C7 equatorial	0.000
2	O1-C2-O3-C4 -3°; C2-O3-C4-C5 -81°; C6-C7-B8-O9 -153°; C7-B8-O9-H22 -177°; C7-B8-O10-H23 177°; O3 on C4 equatorial; B8 on C7 axial	0.077
3	O1-C2-O3-C4 3°; C2-O3-C4-C5 -84°; C6-C7-B8-O9 -154°; C7-B8-O9-H22 -177°; C7-B8-O10-H23 176°; O3 on C4 equatorial; B8 on C7 axial	0.105
4	O1-C2-O3-C4 -2°; C2-O3-C4-C5 -81°; C6-C7-B8-O9 -24°; C7-B8-O9-H22 -178°; C7-B8-O10-H23 -3°; O3 on C4 axial; B8 on C7 equatorial	0.188

### O=C(O[C@H]1CC[C@H](COB(O)O)NC1)[C@@H]1COCCc2cscc21

conformer	shape	relative energy (eV)
1	O1-C2-O3-C4 0°; C2-O3-C4-C5 159°; C6-C7-C8-O9 54°; C7-C8-O9-B10 86°; C8-O9-B10-O11 -2°; O3 on C4 equatorial; C8 on C7 equatorial	0.000
2	O1-C2-O3-C4 0°; C2-O3-C4-C5 158°; C6-C7-C8-O9 -64°; C7-C8-O9-B10 -179°; C8-O9-B10-O11 -180°; O3 on C4 equatorial; C8 on C7 equatorial	0.108
3	O1-C2-O3-C4 1°; C2-O3-C4-C5 157°; C6-C7-C8-O9 147°; C7-C8-O9-B10 68°; C8-O9-B10-O11 -13°; O3 on C4 equatorial; C8 on C7 equatorial; hydrogen bond O11-H···N13 1.81 Å	0.129
4	O1-C2-O3-C4 2°; C2-O3-C4-C5 81°; C6-C7-C8-O9 174°; C7-C8-O9-B10 91°; C8-O9-B10-O11 -170°; O3 on C4 equatorial; C8 on C7 equatorial	0.140
5	O1-C2-O3-C4 2°; C2-O3-C4-C5 81°; C6-C7-C8-O9 178°; C7-C8-O9-B10 -78°; C8-O9-B10-O11 180°; O3 on C4 equatorial; C8 on C7 equatorial	0.220